# Reaction enthalpies from bond strengths, computed (isolated molecules, 298.15 K, bond dissociation enthalpies in kJ/mol, ±2 kJ/mol)

N#CCCC(=N)O + methane (C) → CC(C#N)CC(=N)O + hydrogen ([H][H])
Broken: C-H in N#CCCC(=N)O 391, C-H in methane (C) 438
Formed: C-C in CC(C#N)CC(=N)O 346, H-H in hydrogen ([H][H]) 435
ΔH = 829 - 781 = 48 kJ/mol

CC(=O)Oc1c(F)cccc1CN + chlorine (ClCl) → CC(=O)Oc1c(F)cccc1C(N)Cl + hydrogen chloride (Cl)
Broken: C-H in CC(=O)Oc1c(F)cccc1CN 339, Cl-Cl in chlorine (ClCl) 242
Formed: C-Cl in CC(=O)Oc1c(F)cccc1C(N)Cl 289, H-Cl in hydrogen chloride (Cl) 431
ΔH = 581 - 720 = -139 kJ/mol